# Calculated reaction enthalpies from bond strengths (gas phase, 298.15 K, bond dissociation enthalpies in kJ/mol, from a machine-learned potential, ±2 kJ/mol)

CC(=O)ON1C=CNC=C1 + O → ON1C=CNC=C1 + CC(=O)O: ΔH 9 kJ/mol
  broken: N-O in CC(=O)ON1C=CNC=C1 90, O-H in O 496
  formed: N-O in ON1C=CNC=C1 120, O-H in CC(=O)O 457

CCN1C=CNC=C1 + N → CN + CN1C=CNC=C1: ΔH 54 kJ/mol
  broken: C-C in CCN1C=CNC=C1 331, N-H in N 449
  formed: C-N in CN 352, C-H in CN1C=CNC=C1 374